Conformers, computed (gas phase, atoms numbered as in the SMILES, hydrogens last, from a machine-learned potential, ±0.4 kJ/mol)

O=C(O)/C=C\C=C\F:

| conformer | shape | energy above the lowest (kJ/mol) |
| --- | --- | --- |
| 1 | O1-C2-O3-H9 0°; O1-C2-C4-C5 0°; C4-C5-C6-C7 180° | 0.00 |
| 2 | O1-C2-O3-H9 0°; O1-C2-C4-C5 179°; C4-C5-C6-C7 180° | 5.97 |
| 3 | O1-C2-O3-H9 0°; O1-C2-C4-C5 0°; C4-C5-C6-C7 0° | 17.65 |
| 4 | O1-C2-O3-H9 180°; O1-C2-C4-C5 0°; C4-C5-C6-C7 180° | 22.65 |
| 5 | O1-C2-O3-H9 2°; O1-C2-C4-C5 179°; C4-C5-C6-C7 -44° | 29.76 |

13
O=C(O)/C=C\C=C\F conformer 1, 0.00 kJ/mol
O -1.1065 -0.8386 -1.5810
C 0.0201 -0.4562 -1.7876
O 0.5985 -0.5590 -3.0046
C 0.9436 0.1608 -0.8231
C 0.6540 0.3851 0.4713
C -0.5811 0.0784 1.1579
C -0.6883 0.3662 2.4548
F -1.8017 0.1055 3.1408
H -0.0607 -0.9693 -3.5779
H 1.9116 0.4382 -1.2113
H 1.4297 0.8457 1.0729
H -1.3996 -0.3777 0.6238
H 0.0802 0.8210 3.0640

13
O=C(O)/C=C\C=C\F conformer 2, 5.97 kJ/mol
O 1.6102 -1.0867 -2.5857
C 0.8788 -0.6514 -1.7304
O -0.3603 -0.1946 -2.0201
C 1.2613 -0.5782 -0.3124
C 0.5499 -0.1088 0.7294
C -0.7835 0.4523 0.7459
C -1.3008 0.8578 1.9054
F -2.5245 1.3841 1.9771
H -0.4589 -0.3088 -2.9736
H 2.2543 -0.9630 -0.1368
H 1.0408 -0.1555 1.6954
H -1.3570 0.5462 -0.1613
H -0.8104 0.8067 2.8672

13
O=C(O)/C=C\C=C\F conformer 3, 17.65 kJ/mol
O -1.7945 0.0000 0.2524
C -1.0466 0.1248 1.1944
O -1.5143 0.2720 2.4532
C 0.4185 0.1437 1.1863
C 1.2521 0.0335 0.1309
C 1.0755 -0.1350 -1.3011
C -0.0508 -0.2416 -2.0117
F 0.0410 -0.3925 -3.3381
H -2.4766 0.2507 2.3841
H 0.8651 0.2649 2.1620
H 2.2990 0.0825 0.4061
H 1.9929 -0.1818 -1.8737
H -1.0614 -0.2213 -1.6448

13
O=C(O)/C=C\C=C\F conformer 4, 22.65 kJ/mol
O 2.0428 0.2544 -0.7516
C 1.4880 -0.8029 -0.8799
O 2.1383 -1.8255 -1.4885
C 0.1156 -1.1201 -0.4259
C -0.7008 -0.2535 0.2015
C -0.4169 1.1200 0.5511
C -1.3561 1.8346 1.1711
F -1.1527 3.1050 1.5174
H 1.5762 -2.6035 -1.5168
H -0.2527 -2.1203 -0.6142
H -1.6831 -0.6204 0.4782
H 0.5407 1.5532 0.3102
H -2.3392 1.4791 1.4474

N#Cc1ccc([C@H](CN)c2ccccc2)cc1:

| conformer | shape | energy above the lowest (kJ/mol) |
| --- | --- | --- |
| 1 | C5-C6-C7-C8 -165°; C6-C7-C8-N9 170°; C7-C8-N9-H23 -178°; C6-C7-C10-C11 -132° | 0.00 |
| 2 | C5-C6-C7-C8 -98°; C6-C7-C8-N9 64°; C7-C8-N9-H23 -69°; C6-C7-C10-C11 -73° | 0.40 |
| 3 | C5-C6-C7-C8 -84°; C6-C7-C8-N9 176°; C7-C8-N9-H23 57°; C6-C7-C10-C11 -90° | 0.81 |
| 4 | C5-C6-C7-C8 -161°; C6-C7-C8-N9 -73°; C7-C8-N9-H23 -63°; C6-C7-C10-C11 39° | 0.87 |
| 5 | C5-C6-C7-C8 -149°; C6-C7-C8-N9 61°; C7-C8-N9-H23 174°; C6-C7-C10-C11 -138° | 1.81 |

NCCOc1c(F)nc(Cl)c2ncnnc12:

| conformer | shape | energy above the lowest (kJ/mol) |
| --- | --- | --- |
| 1 | H17-N1-C2-C3 176°; N1-C2-C3-O4 63°; C2-C3-O4-C5 -134°; C3-O4-C5-C6 -56° | 0.00 |
| 2 | H17-N1-C2-C3 66°; N1-C2-C3-O4 -62°; C2-C3-O4-C5 -74°; C3-O4-C5-C6 -70° | 1.13 |
| 3 | H17-N1-C2-C3 174°; N1-C2-C3-O4 64°; C2-C3-O4-C5 -143°; C3-O4-C5-C6 134° | 1.70 |

O=C(O)Nc1occc1N[C@H]1C[C@H]2CCCC[C@H]2N1:

| conformer | shape | energy above the lowest (kJ/mol) |
| --- | --- | --- |
| 1 | O1-C2-O3-H20 -1°; O1-C2-N4-C5 -12°; C2-N4-C5-O6 74°; C8-C9-N10-C11 -175°; C9-N10-C11-C12 167°; C12 on C13 equatorial; N19 on C18 axial; hydrogen bond N4-H···N19 2.02 Å | 0.00 |
| 2 | O1-C2-O3-H20 0°; O1-C2-N4-C5 165°; C2-N4-C5-O6 77°; C8-C9-N10-C11 172°; C9-N10-C11-C12 -180°; C12 on C13 equatorial; N19 on C18 axial; hydrogen bond N4-H···N19 2.05 Å | 1.74 |
| 3 | O1-C2-O3-H20 168°; O1-C2-N4-C5 161°; C2-N4-C5-O6 -144°; C8-C9-N10-C11 -82°; C9-N10-C11-C12 -66°; C12 on C13 equatorial; N19 on C18 axial | 4.46 |
| 4 | O1-C2-O3-H20 -1°; O1-C2-N4-C5 8°; C2-N4-C5-O6 92°; C8-C9-N10-C11 -65°; C9-N10-C11-C12 -52°; C12 on C13 axial; N19 on C18 equatorial | 8.30 |
| 5 | O1-C2-O3-H20 164°; O1-C2-N4-C5 159°; C2-N4-C5-O6 -137°; C8-C9-N10-C11 -78°; C9-N10-C11-C12 177°; C12 on C13 equatorial; N19 on C18 axial | 10.44 |